Computed positions (pm), displacements from the relaxed shape (pm), forces (nN, ±0.014) and work on the way back, half of force times distance (zJ), a distorted molecule. Atoms in the order of the SMILES, hydrogens last

## Nc1ccc(CC=O)cc1

{"atoms": ["N", "C", "C", "C", "C", "C", "C", "O", "C", "C", "H", "H", "H", "H", "H", "H", "H", "H", "H"],
 "positions": [[-114.0, -234.8, 219.1], [-67.8, -137.1, 137.8], [45.2, -58.6, 153.6], [86.1, 46.9, 72.2], [5.3, 82.7, -41.2], [42.3, 193.4, -126.5], [163.6, 154.3, -214.0], [266.6, 201.7, -219.2], [-118.3, 7.7, -62.8], [-147.0, -98.1, 13.9], [-169.0, -317.2, 179.9], [-31.1, -279.4, 264.4], [108.9, -80.0, 242.2], [166.2, 103.0, 94.1], [-33.6, 224.1, -196.7], [72.6, 286.9, -71.9], [140.0, 58.2, -269.2], [-173.7, 24.9, -143.0], [-233.2, -152.9, -3.1]],
 "displacements": [[-5.6, 2.8, 3.9], [1.8, -2.0, 9.1], [-0.2, 1.6, -0.7], [5.7, 1.5, 0.6], [3.5, 2.4, -2.9], [-2.0, 0.6, 2.5], [4.4, 6.3, 1.8], [-1.3, 1.3, -1.8], [-5.8, 2.8, 0.7], [1.3, 3.2, -4.8], [-2.3, -9.5, 7.1], [1.3, 0.1, -1.9], [1.7, 4.7, 2.5], [-4.2, 1.2, 1.4], [5.1, 3.5, -2.2], [-2.9, 6.1, 1.1], [1.6, -1.1, 9.1], [1.6, -4.8, 5.1], [5.0, 4.9, -0.9]],
 "forces": [[1.201, -5.579, 2.334], [-2.409, 4.583, -8.6], [1.676, -1.412, 3.453], [-7.8, -2.403, -4.57], [-1.782, -3.202, 3.691], [3.09, 4.017, -1.173], [-10.297, -6.378, 0.59], [9.434, 5.158, -0.281], [8.002, 1.205, 4.047], [2.843, -2.132, 6.563], [1.414, 3.312, 0.293], [-1.877, 0.834, -0.105], [-0.63, 0.214, -0.912], [4.674, 2.78, 1.31], [-0.905, -0.179, -0.287], [-0.501, -1.407, -0.393], [0.166, 0.593, -0.041], [-3.761, 1.663, -5.275], [-2.541, -1.666, -0.643]],
 "work": [[7.0], [46.0], [3.0], [25.0], [12.0], [3.0], [42.0], [3.0], [20.0], [17.0], [16.0], [1.0], [1.0], [7.0], [2.0], [4.0], [0.0], [20.0], [10.0]]}

Sum of the work: 241 zJ. Energy above the relaxed shape: 239 zJ